**Conformers of OCCc1cccc(-c2ccncc2)c1 (calculated, gas phase, atoms numbered as in the SMILES, hydrogens last, ±0.004 eV)**

conformer: shape | ΔE (eV)
1: H16-O1-C2-C3 61°; O1-C2-C3-C4 -61°; C2-C3-C4-C5 -84°; C7-C8-C9-C10 -36° | 0.000
2: H16-O1-C2-C3 -61°; O1-C2-C3-C4 62°; C2-C3-C4-C5 -94°; C7-C8-C9-C10 -143° | 0.002
3: H16-O1-C2-C3 61°; O1-C2-C3-C4 -63°; C2-C3-C4-C5 -82°; C7-C8-C9-C10 37° | 0.003
4: H16-O1-C2-C3 177°; O1-C2-C3-C4 -68°; C2-C3-C4-C5 -100°; C7-C8-C9-C10 -37° | 0.045
5: H16-O1-C2-C3 -180°; O1-C2-C3-C4 -180°; C2-C3-C4-C5 88°; C7-C8-C9-C10 -38° | 0.046